Effects of one substituent, calculated (gas phase, 298.15 K, machine-learned potential, ±3 kJ/mol):

Bond dissociation enthalpy:

substituent: molecule; product; bond dissociation enthalpy (kJ/mol)
methylsulfonyl: CS(=O)(=O)C1CCN(Cc2ccccc2)C(=O)C1; CS(=O)(=O)C1[CH]CN(Cc2ccccc2)C(=O)C1 + [H]; 409.2
mercapto: O=C1CC(S)CCN1Cc1ccccc1; O=C1CC(S)[CH]CN1Cc1ccccc1 + [H]; 410.6
chloro: O=C1CC(Cl)CCN1Cc1ccccc1; O=C1CC(Cl)[CH]CN1Cc1ccccc1 + [H]; 413.2
acetyl: CC(=O)C1CCN(Cc2ccccc2)C(=O)C1; CC(=O)C1[CH]CN(Cc2ccccc2)C(=O)C1 + [H]; 414.5
tert-butyl: CC(C)(C)C1CCN(Cc2ccccc2)C(=O)C1; CC(C)(C)C1[CH]CN(Cc2ccccc2)C(=O)C1 + [H]; 415.2
methylthio: CSC1CCN(Cc2ccccc2)C(=O)C1; CSC1[CH]CN(Cc2ccccc2)C(=O)C1 + [H]; 415.3
H: O=C1CCCCN1Cc1ccccc1; O=C1CC[CH]CN1Cc1ccccc1 + [H]; 415.8
methoxycarbonyl: COC(=O)C1CCN(Cc2ccccc2)C(=O)C1; COC(=O)C1[CH]CN(Cc2ccccc2)C(=O)C1 + [H]; 417.0
cyclopropyl: O=C1CC(C2CC2)CCN1Cc1ccccc1; O=C1CC(C2CC2)[CH]CN1Cc1ccccc1 + [H]; 417.7
methyl: CC1CCN(Cc2ccccc2)C(=O)C1; CC1[CH]CN(Cc2ccccc2)C(=O)C1 + [H]; 417.7
vinyl: C=CC1CCN(Cc2ccccc2)C(=O)C1; C=CC1[CH]CN(Cc2ccccc2)C(=O)C1 + [H]; 419.4
nitro: O=C1CC([N+](=O)[O-])CCN1Cc1ccccc1; O=C1CC([N+](=O)[O-])[CH]CN1Cc1ccccc1 + [H]; 419.5
amino: NC1CCN(Cc2ccccc2)C(=O)C1; NC1[CH]CN(Cc2ccccc2)C(=O)C1 + [H]; 419.6
trifluoromethyl: O=C1CC(C(F)(F)F)CCN1Cc1ccccc1; O=C1CC(C(F)(F)F)[CH]CN1Cc1ccccc1 + [H]; 420.4
ethynyl: C#CC1CCN(Cc2ccccc2)C(=O)C1; C#CC1[CH]CN(Cc2ccccc2)C(=O)C1 + [H]; 421.1
acetamido: CC(=O)NC1CCN(Cc2ccccc2)C(=O)C1; CC(=O)NC1[CH]CN(Cc2ccccc2)C(=O)C1 + [H]; 421.3
cyano: N#CC1CCN(Cc2ccccc2)C(=O)C1; N#CC1[CH]CN(Cc2ccccc2)C(=O)C1 + [H]; 421.6
hydroxy: O=C1CC(O)CCN1Cc1ccccc1; O=C1CC(O)[CH]CN1Cc1ccccc1 + [H]; 422.0
fluoro: O=C1CC(F)CCN1Cc1ccccc1; O=C1CC(F)[CH]CN1Cc1ccccc1 + [H]; 422.1
acetoxy: CC(=O)OC1CCN(Cc2ccccc2)C(=O)C1; CC(=O)OC1[CH]CN(Cc2ccccc2)C(=O)C1 + [H]; 422.2

Deprotonation enthalpy:

substituent: molecule; product; deprotonation enthalpy (kJ/mol)
4-nitrophenyl: C[Si](C)(C)NC(=O)Nc1ccc([N+](=O)[O-])cc1; C[Si](C)(C)NC(=O)[N-]c1ccc([N+](=O)[O-])cc1; 1382.1
carboxy: C[Si](C)(C)NC(=O)NC(=O)O; C[Si](C)(C)NC(=O)[N-]C(=O)O; 1410.2
acetamido: CC(=O)NNC(=O)N[Si](C)(C)C; CC(=O)N[N-]C(=O)N[Si](C)(C)C; 1414.7
difluoromethyl: C[Si](C)(C)NC(=O)NC(F)F; C[Si](C)(C)NC(=O)[N-]C(F)F; 1420.7
ethynyl: C#CNC(=O)N[Si](C)(C)C; C#C[N-]C(=O)N[Si](C)(C)C; 1424.8
chloro: C[Si](C)(C)NC(=O)NCl; C[Si](C)(C)NC(=O)[N-]Cl; 1425.4
4-fluorophenyl: C[Si](C)(C)NC(=O)Nc1ccc(F)cc1; C[Si](C)(C)NC(=O)[N-]c1ccc(F)cc1; 1429.1
4-methoxyphenyl: COc1ccc(NC(=O)N[Si](C)(C)C)cc1; COc1ccc([N-]C(=O)N[Si](C)(C)C)cc1; 1445.1
silyl: C[Si](C)(C)NC(=O)N[SiH3]; C[Si](C)(C)NC(=O)[N-][SiH3]; 1460.3
methylthio: CSNC(=O)N[Si](C)(C)C; CS[N-]C(=O)N[Si](C)(C)C; 1469.3
hydroxymethyl: C[Si](C)(C)NC(=O)NCO; C[Si](C)(C)NC(=O)[N-]CO; 1470.0
aminomethyl: C[Si](C)(C)NC(=O)NCN; C[Si](C)(C)NC(=O)[N-]CN; 1480.5
amino: C[Si](C)(C)NC(=O)NN; C[Si](C)(C)NC(=O)[N-]N; 1486.8
H: C[Si](C)(C)NC(N)=O; C[Si](C)(C)NC([NH-])=O; 1497.2

Proton affinity:

substituent: molecule; product; proton affinity (kJ/mol)
nitro: O=C(NCO)NC[N+](=O)[O-]; O=[N+]([O-])CNC(=[OH+])NCO; 865.0
trifluoromethyl: O=C(NCO)NCC(F)(F)F; OCNC(=[OH+])NCC(F)(F)F; 875.1
fluoro: O=C(NCO)NCF; OCNC(=[OH+])NCF; 875.7
chloro: O=C(NCO)NCCl; OCNC(=[OH+])NCCl; 879.2
methylsulfonyl: CS(=O)(=O)CNC(=O)NCO; CS(=O)(=O)CNC(=[OH+])NCO; 887.6
carboxy: O=C(O)CNC(=O)NCO; O=C(O)CNC(=[OH+])NCO; 901.4
formyl: O=CCNC(=O)NCO; O=CCNC(=[OH+])NCO; 902.0
H: CNC(=O)NCO; CNC(=[OH+])NCO; 906.4
methoxycarbonyl: COC(=O)CNC(=O)NCO; COC(=O)CNC(=[OH+])NCO; 908.6
methoxy: COCNC(=O)NCO; COCNC(=[OH+])NCO; 908.7
acetoxy: CC(=O)OCNC(=O)NCO; CC(=O)OCNC(=[OH+])NCO; 909.7
methylthio: CSCNC(=O)NCO; CSCNC(=[OH+])NCO; 911.7
isopropyl: CC(C)CNC(=O)NCO; CC(C)CNC(=[OH+])NCO; 914.7
ethyl: CCCNC(=O)NCO; CCCNC(=[OH+])NCO; 915.3
cyclopropyl: O=C(NCO)NCC1CC1; OCNC(=[OH+])NCC1CC1; 915.8
acetyl: CC(=O)CNC(=O)NCO; CC(=O)CNC(=[OH+])NCO; 919.7
benzyl: O=C(NCO)NCCc1ccccc1; OCNC(=[OH+])NCCc1ccccc1; 932.6
carbamoyl: NC(=O)CNC(=O)NCO; NC(=O)CNC(=[OH+])NCO; 937.6
amino: NCNC(=O)NCO; NCNC(=[OH+])NCO; 938.0
acetamido: CC(=O)NCNC(=O)NCO; CC(=O)NCNC(=[OH+])NCO; 943.6